## Isomers, computed (isolated molecules, 298.15 K)

### C7H11ClO3S (±0.5 kcal/mol)

isomer                                enthalpy above the lowest of these (kcal/mol)
C=C[C@@H](OC/C=C/Cl)S(C)(=O)=O        45.3
C=C[C@@H](CCl)O/C=C/S(C)(=O)=O        41.2
C=C[C@@H](Cl)OC/C=C/S(C)(=O)=O        42.9
C=CO[C@@H](/C=C/S(C)(=O)=O)CCl        42.6
CS(=O)(=O)[C@@H]1CC[C@H](CCl)C1=O     0.8
CS(=O)(=O)[C@@H]1CCC(=O)[C@@H](Cl)C1  0.0

### C10H19NS (±0.2 kcal/mol)

isomer                       enthalpy above the lowest of these (kcal/mol)
C=C[C@@H](N/C=C/C(C)(C)C)SC  0.0
C=C[C@@H](N/C=C\C(C)(C)C)SC  1.9

### C6H7NOS (±0.4 kcal/mol)

isomer           enthalpy above the lowest of these (kcal/mol)
CSc1cccnc1O      0.0
C=Cc1coc(SC)n1   24.6
OCc1ncccc1S      7.2
Sc1coc(C2CC2)n1  31.0
COc1cccnc1S      15.1
COc1ncccc1S      8.6

### C10H7F2N (±0.6 kcal/mol)

isomer               enthalpy above the lowest of these (kcal/mol)
FC(F)c1cccc2cnccc12  3.6
FC(F)c1cc2ccccc2cn1  1.7
FC(F)c1nccc2ccccc12  2.2
FC(F)c1cccc2ccncc12  4.3
FC(F)c1ccc2ccccc2n1  0.0
FC(F)c1ccc2cnccc2c1  3.1
FC(F)c1ccc2ncccc2c1  1.7

### C15H25N3O5S (±0.3 kcal/mol)

isomer                                                              enthalpy above the lowest of these (kcal/mol)
CCCS(=O)(=O)[C@@H]1CC[C@@H]2[C@@H](C#N)[C@@H](/C=N/O)OCNC[C@]21OC   2.3
CCCS(=O)(=O)[C@@H]1CC[C@@H]2[C@@H](C#N)[C@@H](/C=N\O)OCNC[C@]21OC   1.0
CCCS(=O)(=O)[C@@H]1CC[C@@H]2[C@@H](C#N)[C@@H](/C=N/O)OCNC[C@@]21OC  0.0
CCCS(=O)(=O)[C@@H]1CC[C@@H]2[C@@H](C#N)[C@H](/C=N\O)OCNC[C@]21OC    3.7

### C14H24N2OS (±0.3 kcal/mol)

isomer                                                     enthalpy above the lowest of these (kcal/mol)
C1C[C@@H]2C[C@@H]2[C@@H](NC[C@@H]2C[C@H]3CNCS[C@@H]3O2)C1  0.7
C1C[C@@H]2C[C@@H]2[C@H](NC[C@H]2C[C@@H]3CNCS[C@@H]3O2)C1   0.0
C1C[C@@H]2C[C@@H]2[C@@H](NC[C@@H]2C[C@@H]3CNCS[C@H]3O2)C1  3.8
C1C[C@@H]2C[C@@H]2[C@@H](NC[C@H]2C[C@@H]3CNCS[C@@H]3O2)C1  3.2

### C10H15N5O2S (±0.3 kcal/mol)

isomer                                    enthalpy above the lowest of these (kcal/mol)
NC(=O)n1ccnc1C[C@@H]1NCC[C@@H]1/C(S)=N\O  7.4
NC(=O)n1ccnc1C[C@@H]1NCC[C@H]1/C(S)=N\O   7.7
NC(=O)n1ccnc1C[C@@H]1NCC[C@@H]1/C(S)=N/O  3.8
NC(=O)n1ccnc1C[C@@H]1NCC[C@H]1/C(S)=N/O   0.0

### C5H9N (±0.3 kcal/mol)

isomer          enthalpy above the lowest of these (kcal/mol)
C[C@@H]1C=C1CN  59.8
C1CC1N1CC1      54.4
N=CCC1CC1       32.1
C=CCNC=C        33.1
C/C=C/C=C/N     20.6
CC(C)(C)C#N     0.0
C=C=CCCN        42.1
C=C(C)N1CC1     41.6